## Computed geometry (isolated molecules, Å, at the energy minimum)

### CC(=O)CNC(=O)CS(C)(=O)=O, C6H11NO4S

23
CC(=O)CNC(=O)CS(C)(=O)=O C6H11NO4S
C 0.094 -2.733 -2.288
C 0.077 -1.432 -1.539
O -0.914 -0.747 -1.434
C 1.400 -1.020 -0.904
N 1.268 0.061 0.031
C 0.612 -0.179 1.191
O 0.286 -1.294 1.556
C 0.341 1.037 2.062
S -0.480 2.391 1.244
C -1.966 1.677 0.632
O 0.338 2.773 0.121
O -0.799 3.364 2.244
H 0.096 -3.546 -1.561
H 0.998 -2.828 -2.888
H -0.788 -2.814 -2.915
H 1.829 -1.889 -0.405
H 2.084 -0.727 -1.702
H 1.276 1.015 -0.303
H 1.272 1.480 2.418
H -0.266 0.734 2.910
H -2.487 2.482 0.119
H -2.553 1.321 1.473
H -1.719 0.875 -0.062

Rotational constants (GHz): 1.692, 0.482, 0.450

### C[C@@H](C=O)COc1ccccc1, C10H12O2

24
C[C@@H](C=O)COc1ccccc1 C10H12O2
C 2.207 1.404 1.628
C 0.806 1.013 2.097
C 0.243 2.115 2.953
O -0.789 2.700 2.726
C -0.129 0.697 0.951
O 0.424 -0.411 0.261
C -0.262 -0.871 -0.823
C 0.313 -1.958 -1.484
C -0.310 -2.499 -2.595
C -1.510 -1.965 -3.063
C -2.074 -0.885 -2.402
C -1.459 -0.329 -1.280
H 2.660 0.580 1.083
H 2.847 1.654 2.473
H 2.159 2.269 0.966
H 0.891 0.129 2.739
H 0.859 2.383 3.831
H -1.126 0.457 1.325
H -0.215 1.558 0.284
H 1.242 -2.361 -1.107
H 0.142 -3.341 -3.100
H -1.995 -2.389 -3.930
H -3.005 -0.462 -2.752
H -1.918 0.511 -0.782

Rotational constants (GHz): 2.440, 0.427, 0.375

### CO[C@@H](Br)CCF, C4H8BrFO

15
CO[C@@H](Br)CCF C4H8BrFO
C -0.808 -1.735 1.254
O -0.760 -0.433 0.689
C -0.181 -0.384 -0.550
Br -1.365 -1.202 -1.935
C 0.066 1.055 -0.932
C 1.047 1.714 0.009
F 2.277 1.069 -0.080
H -1.464 -2.378 0.668
H 0.192 -2.171 1.293
H -1.199 -1.623 2.259
H 0.716 -0.999 -0.610
H 0.444 1.095 -1.952
H -0.881 1.594 -0.897
H 1.202 2.757 -0.260
H 0.714 1.644 1.042

Rotational constants (GHz): 2.524, 0.951, 0.760

### C#CCC(=O)Nc1cccc(N(C)C)c1, C12H14N2O

29
C#CCC(=O)Nc1cccc(N(C)C)c1 C12H14N2O
C 0.445 -5.328 0.933
C -0.467 -4.572 1.155
C -1.536 -3.611 1.399
C -1.265 -2.167 0.964
O -2.118 -1.323 1.163
N -0.062 -1.958 0.375
C 0.472 -0.761 -0.141
C 1.749 -0.834 -0.698
C 2.319 0.320 -1.209
C 1.642 1.533 -1.183
C 0.349 1.606 -0.641
N -0.369 2.792 -0.649
C 0.359 4.019 -0.889
C -1.512 2.898 0.235
C -0.223 0.441 -0.101
H 1.235 -6.014 0.747
H -1.775 -3.570 2.461
H -2.446 -3.919 0.885
H 0.526 -2.771 0.290
H 2.284 -1.774 -0.719
H 3.313 0.281 -1.632
H 2.125 2.408 -1.586
H 0.818 4.006 -1.876
H -0.340 4.849 -0.863
H 1.145 4.199 -0.145
H -1.961 3.879 0.105
H -2.265 2.154 -0.017
H -1.243 2.770 1.290
H -1.199 0.449 0.347

Rotational constants (GHz): 1.278, 0.312, 0.253